## Electron affinities of radicals (calculated, gas phase, 298.15 K, ±0.5 kcal/mol)

| radical | anion | electron affinity (kcal/mol) |
| --- | --- | --- |
| CNC1C[C]1S(N)(=O)=O | CNC1C[C-]1S(N)(=O)=O | 52.2 |
| CNC1CC1S([NH])(=O)=O | CNC1CC1S([NH-])(=O)=O | 74.0 |
| N[C](C(=O)O)C(=O)NCC1CC1 | N[C-](C(=O)O)C(=O)NCC1CC1 | 46.0 |
| NC(C([O])=O)C(=O)NCC1CC1 | NC(C(=O)[O-])C(=O)NCC1CC1 | 97.4 |
| NC(C(=O)O)C(=O)[N]CC1CC1 | NC(C(=O)O)C(=O)[N-]CC1CC1 | 86.0 |
| CN(C)[CH]S(=O)(=O)NCO | CN(C)[CH-]S(=O)(=O)NCO | 43.4 |
| CN(C)CS(=O)(=O)[N]CO | CN(C)CS(=O)(=O)[N-]CO | 78.8 |
| CN(C)CS(=O)(=O)NC[O] | CN(C)CS(=O)(=O)NC[O-] | 67.9 |
| N#C[CH]CC(=O)O | N#C[CH-]CC(=O)O | 54.2 |
| N#CC[CH]C(=O)O | N#CC[CH-]C(=O)O | 54.3 |
| N#CCCC([O])=O | N#CCCC(=O)[O-] | 91.4 |
| CC[C](C(C)=O)C(=O)NCCc1ccccc1 | CC[C-](C(C)=O)C(=O)NCCc1ccccc1 | 64.6 |
| [CH2]C(=O)C(CC)C(=O)NCCc1ccccc1 | [CH2-]C(=O)C(CC)C(=O)NCCc1ccccc1 | 61.6 |
| CCC(C(C)=O)C(=O)[N]CCc1ccccc1 | CCC(C(C)=O)C(=O)[N-]CCc1ccccc1 | 73.1 |
| [CH2]C(=O)c1cc(C=C)no1 | C=Cc1cc(C([CH2-])=O)on1 | 56.2 |
| [CH2]S(=O)(=O)c1cnc(F)cn1 | [CH2-]S(=O)(=O)c1cnc(F)cn1 | 61.7 |